## Isomers of C8H12S (calculated, isolated molecules, 298.15 K, machine-learned potential, ±0.008 eV)

| isomer | ΔH relative to the lowest isomer listed (eV) |
| --- | --- |
| CC#C[C@@H]1CC[C@H]1SC | 0.000 |
| CC#C[C@@H]1CC[C@@H]1SC | 0.066 |